Computed reaction enthalpies from bond strengths (gas phase, 298.15 K, bond dissociation enthalpies in kcal/mol, from a machine-learned potential, ±0.6 kcal/mol):

O=[N+]([O-])c1ccnc(F)c1 + water (O) -> O=[N+]([O-])c1ccnc(F)c1O + hydrogen ([H][H]); broken C-H in O=[N+]([O-])c1ccnc(F)c1 118.1, O-H in water (O) 118.6; formed C-O in O=[N+]([O-])c1ccnc(F)c1O 116.6, H-H in hydrogen ([H][H]) 104.1; ΔH 236.7 - 220.7 = 16.0 kcal/mol

COCC(C)(C)Cc1ccccc1 + chlorine (ClCl) -> hydrogen chloride (Cl) + COCC(C)(C)Cc1ccccc1Cl; broken H-C in COCC(C)(C)Cc1ccccc1 112.2, Cl-Cl in chlorine (ClCl) 57.8; formed H-Cl in hydrogen chloride (Cl) 103.0, C-Cl in COCC(C)(C)Cc1ccccc1Cl 95.4; ΔH 170.0 - 198.4 = -28.4 kcal/mol